Conformers, computed (isolated molecules, atoms numbered as in the SMILES, hydrogens last, from a machine-learned potential, ±0.4 kJ/mol)

**C=C[C@H]1C[C@](F)(CO)C[C@H]1N**

conformer: shape | relative energy (kJ/mol)
1: C1-C2-C3-C4 126°; C4-C5-C7-O8 -176°; C5-C7-O8-H20 -57°; C9-C10-N11-H24 -171° | 0.0
2: C1-C2-C3-C4 136°; C4-C5-C7-O8 55°; C5-C7-O8-H20 58°; C9-C10-N11-H24 -172° | 0.7
3: C1-C2-C3-C4 -5°; C4-C5-C7-O8 62°; C5-C7-O8-H20 54°; C9-C10-N11-H24 174° | 1.0
4: C1-C2-C3-C4 117°; C4-C5-C7-O8 60°; C5-C7-O8-H20 56°; C9-C10-N11-H24 40° | 2.2
5: C1-C2-C3-C4 -10°; C4-C5-C7-O8 55°; C5-C7-O8-H20 58°; C9-C10-N11-H24 49° | 4.2

**C=C[C@H]1C[C@](F)(CO)C[C@@H]1N**

1: C1-C2-C3-C4 127°; C4-C5-C7-O8 61°; C5-C7-O8-H20 55°; C9-C10-N11-H24 70° | 0.0
2: C1-C2-C3-C4 130°; C4-C5-C7-O8 -179°; C5-C7-O8-H20 -58°; C9-C10-N11-H24 68° | 0.5
3: C1-C2-C3-C4 -108°; C4-C5-C7-O8 61°; C5-C7-O8-H20 56°; C9-C10-N11-H24 68° | 6.0
4: C1-C2-C3-C4 10°; C4-C5-C7-O8 -179°; C5-C7-O8-H20 -58°; C9-C10-N11-H24 -48° | 6.4
5: C1-C2-C3-C4 124°; C4-C5-C7-O8 180°; C5-C7-O8-H20 -58°; C9-C10-N11-H24 -51° | 7.1